Computed conformers (isolated molecules, atoms numbered as in the SMILES, hydrogens last, machine-learned potential, ±0.1 kcal/mol):

**CSc1ccc(C(=O)Nc2cccnc2)c2cc(S)c(NN)cc12**

conformer,shape,energy above the lowest (kcal/mol)
1,C1-S2-C3-C4 109°; C5-C6-C7-O8 -133°; C6-C7-N9-C10 -178°; C7-N9-C10-C11 9°; C17-C18-S19-H36 126°,0.00
2,C1-S2-C3-C4 105°; C5-C6-C7-O8 -134°; C6-C7-N9-C10 -178°; C7-N9-C10-C11 -171°; C17-C18-S19-H36 130°,0.31
3,C1-S2-C3-C4 0°; C5-C6-C7-O8 43°; C6-C7-N9-C10 180°; C7-N9-C10-C11 -178°; C17-C18-S19-H36 127°,1.06
4,C1-S2-C3-C4 109°; C5-C6-C7-O8 -134°; C6-C7-N9-C10 -177°; C7-N9-C10-C11 178°; C17-C18-S19-H36 127°,1.37
5,C1-S2-C3-C4 107°; C5-C6-C7-O8 134°; C6-C7-N9-C10 179°; C7-N9-C10-C11 -11°; C17-C18-S19-H36 -154°,2.10

**CSc1ccc(C(=O)O)cc1C(F)(F)[C@@](N)(C(C)C)P(C)C**

conformer,shape,energy above the lowest (kcal/mol)
1,C1-S2-C3-C4 -11°; C5-C6-C7-O8 0°; C6-C7-O9-H28 180°; C10-C11-C12-F13 -36°; C11-C12-C15-N16 -55°,0.00
2,C1-S2-C3-C4 12°; C5-C6-C7-O8 -178°; C6-C7-O9-H28 180°; C10-C11-C12-F13 29°; C11-C12-C15-N16 -59°,1.21
3,C1-S2-C3-C4 82°; C5-C6-C7-O8 -1°; C6-C7-O9-H28 -180°; C10-C11-C12-F13 -138°; C11-C12-C15-N16 -178°,1.32
4,C1-S2-C3-C4 -11°; C5-C6-C7-O8 178°; C6-C7-O9-H28 180°; C10-C11-C12-F13 -40°; C11-C12-C15-N16 -69°,4.56
5,C1-S2-C3-C4 19°; C5-C6-C7-O8 0°; C6-C7-O9-H28 -180°; C10-C11-C12-F13 40°; C11-C12-C15-N16 54°,5.12

**CSc1ccc(C(C)C)c2ccc(C=O)cc12**

conformer,shape,energy above the lowest (kcal/mol)
1,C1-S2-C3-C4 105°; C5-C6-C7-C8 101°; C12-C13-C14-O15 -1°,0.00
2,C1-S2-C3-C4 108°; C5-C6-C7-C8 23°; C12-C13-C14-O15 -178°,1.14
3,C1-S2-C3-C4 108°; C5-C6-C7-C8 101°; C12-C13-C14-O15 -178°,1.15
4,C1-S2-C3-C4 105°; C5-C6-C7-C8 114°; C12-C13-C14-O15 -1°,2.07
5,C1-S2-C3-C4 108°; C5-C6-C7-C8 114°; C12-C13-C14-O15 -178°,3.23

**CSc1ccc([C@@H](C)c2cnsn2)c(NN)c1**

conformer,shape,energy above the lowest (kcal/mol)
1,C1-S2-C3-C4 -1°; C5-C6-C7-C8 -20°; C6-C7-C9-C10 -75°; C6-C14-N15-N16 168°; C14-N15-N16-H29 147°; hydrogen bond N15-H···N13 2.15 Å,0.00
2,C1-S2-C3-C4 177°; C5-C6-C7-C8 116°; C6-C7-C9-C10 82°; C6-C14-N15-N16 -162°; C14-N15-N16-H29 -81°; hydrogen bond N15-H···N13 2.07 Å,0.52
3,C1-S2-C3-C4 -180°; C5-C6-C7-C8 -8°; C6-C7-C9-C10 -50°; C6-C14-N15-N16 -162°; C14-N15-N16-H29 93°,1.02
4,C1-S2-C3-C4 -178°; C5-C6-C7-C8 105°; C6-C7-C9-C10 54°; C6-C14-N15-N16 160°; C14-N15-N16-H29 82°,1.13
5,C1-S2-C3-C4 -65°; C5-C6-C7-C8 117°; C6-C7-C9-C10 85°; C6-C14-N15-N16 -164°; C14-N15-N16-H29 94°; hydrogen bond N15-H···N13 2.06 Å,1.97